Bond strengths of NCC1CCCCC1=O (computed, isolated molecules, 298.15 K, from a machine-learned potential, ±2 kJ/mol):

bond	radicals formed	bond dissociation enthalpy (kJ/mol)
C-N	[NH2] (amino radical) + [CH2]C1CCCCC1=O	365
C-C	[CH2]N + O=C1[CH]CCCC1	315
N-H	[NH]CC1CCCCC1=O + [H] (hydrogen atom)	420
C-H	N[CH]C1CCCCC1=O + [H] (hydrogen atom)	386
C-H	NC[C]1CCCCC1=O + [H] (hydrogen atom)	376
C-H	NCC1[CH]CCCC1=O + [H] (hydrogen atom)	414
C-H	NCC1C[CH]CCC1=O + [H] (hydrogen atom)	416
C-H	NCC1CC[CH]CC1=O + [H] (hydrogen atom)	413
C-H	NCC1CCC[CH]C1=O + [H] (hydrogen atom)	385